## Bond strengths, computed (gas phase, 298.15 K, some bonds left out, ±0.02 eV)

### N#CCCC(=O)CO

bond: radicals formed; bond dissociation enthalpy (eV)
C-C: [CH2]C#N + [CH2]C(=O)CO; 3.329
C-H: N#CCCC(=O)[CH]O + [H] (hydrogen atom); 3.503
C-C: N#CCC[C]=O + [CH2]O; 3.600
C-C: [CH2]CC#N + O=[C]CO; 3.772
C-O: [CH2]C(=O)CCC#N + [OH] (hydroxyl radical); 3.869
C-H: N#C[CH]CC(=O)CO + [H] (hydrogen atom); 4.059
C-H: N#CC[CH]C(=O)CO + [H] (hydrogen atom); 4.072
O-H: N#CCCC(=O)C[O] + [H] (hydrogen atom); 4.679
C-C: [C]#N + [CH2]CC(=O)CO; 5.209

### COc1ccc(CN=CS(C)=O)cc1

C-S: [CH]=NCc1ccc(OC)cc1 + C[S]=O; 2.185
C-S: COc1ccc(CN=C[S]=O)cc1 + [CH3] (methyl radical); 2.231
C-O: [CH3] (methyl radical) + CS(=O)C=NCc1ccc([O])cc1; 2.823
C-H: COc1ccc([CH]N=CS(C)=O)cc1 + [H] (hydrogen atom); 3.362
C-C: COc1cc[c]cc1 + [CH2]N=CS(C)=O; 3.936
C-H: COc1ccc(CN=[C]S(C)=O)cc1 + [H] (hydrogen atom); 4.109
C-H: [CH2]Oc1ccc(CN=CS(C)=O)cc1 + [H] (hydrogen atom); 4.242
C-H: [CH2]S(=O)C=NCc1ccc(OC)cc1 + [H] (hydrogen atom); 4.385
C-O: C[O] (methoxy radical) + CS(=O)C=NCc1cc[c]cc1; 4.428
C-H: COc1c[c]c(CN=CS(C)=O)cc1 + [H] (hydrogen atom); 4.888
C-H: COc1[c]cc(CN=CS(C)=O)cc1 + [H] (hydrogen atom); 4.891

### C=CC(CF)OC(=O)CC=O

C-C: C=C[CH]OC(=O)CC=O + [CH2]F; 3.279
C-O: C=C[CH]CF + [O]C(=O)CC=O; 3.309
C-C: [CH2]C(=O)OC(C=C)CF + [CH]=O (formyl radical); 3.369
C-C: C=CC(CF)O[C]=O + [CH2]C=O; 3.671
C-H: C=C[C](CF)OC(=O)CC=O + [H] (hydrogen atom); 3.704
C-H: C=CC(CF)OC(=O)C[C]=O + [H] (hydrogen atom); 3.880
C-H: C=CC(CF)OC(=O)[CH]C=O + [H] (hydrogen atom); 3.938
C-C: [CH]=C (vinyl radical) + O=CCC(=O)O[CH]CF; 4.294
C-H: C=CC([CH]F)OC(=O)CC=O + [H] (hydrogen atom); 4.346
C-O: C=CC([O])CF + O=[C]CC=O; 4.391
C-H: C=[C]C(CF)OC(=O)CC=O + [H] (hydrogen atom); 4.779
C-H: [CH]=CC(CF)OC(=O)CC=O + [H] (hydrogen atom); 4.859
C-F: [CH2]C(C=C)OC(=O)CC=O + [F] (fluorine atom); 4.870